Calculated bonds broken and formed (gas phase, 298.15 K, bond dissociation enthalpies in kcal/mol, from a machine-learned potential, ±0.6 kcal/mol):

CSCOC(=O)C(N)NC(C)=O + hydrogen chloride (Cl) -> CSCOC(=O)C(N)(Cl)NC(C)=O + hydrogen ([H][H])
Broken: C-H in CSCOC(=O)C(N)NC(C)=O 81.8, Cl-H in hydrogen chloride (Cl) 103.0
Formed: C-Cl in CSCOC(=O)C(N)(Cl)NC(C)=O 64.8, H-H in hydrogen ([H][H]) 104.1
ΔH = 184.8 - 168.9 = 15.9 kcal/mol